Geometry and vibrations (calculated, isolated molecules, Å, at the energy minimum)

c1cc2ccc3c(c2cn1)CCC3, C12H11N:

Harmonic vibrations (cm^-1): 102, 127, 179, 225, 230, 279, 416, 431, 455, 495, 506, 538, 581, 641, 662, 721, 750, 781, 812, 858, 865, 879, 900, 929, 948, 962, 977, 989, 1024, 1053, 1061, 1094, 1156, 1166, 1189, 1201, 1241, 1246, 1259, 1292, 1319, 1334, 1345, 1352, 1410, 1417, 1465, 1479, 1489, 1490, 1510, 1543, 1611, 1631, 1670, 3026, 3028, 3057, 3090, 3092, 3118, 3155, 3174, 3179, 3191, 3196
Zero-point energy: 125.2 kcal/mol
Entropy at 298.15 K (vibrations below 60 cm^-1 counted as 60): 396.3 J/(mol K)
Rotational constants (GHz): 1.763, 0.654, 0.483

24
C12H11N
H 1.7296 0.0660 -4.4268
H -0.9360 1.1247 2.9714
C -1.8520 0.9793 0.0524
H 0.2352 -0.8262 3.8228
H -2.7942 1.3946 0.3851
C -0.9905 0.3505 0.9759
C 0.9575 -0.7693 1.7413
H -2.1905 -0.0856 2.7413
C 0.2101 -0.1827 0.5720
H 2.5220 -1.0928 -0.5691
C 0.1684 0.5671 -3.0600
H 1.4380 -1.7202 1.5138
C -1.1733 0.1864 2.4620
C -1.4941 1.0548 -1.2707
H -0.6186 -1.8819 2.7005
C 1.3824 0.0336 -3.4032
H -0.4583 1.0278 -3.8116
N 2.2280 -0.5597 -2.5183
C 1.8392 -0.6179 -1.2650
H 1.7414 -0.0800 2.0678
C 0.6091 -0.1046 -0.7823
C -0.1456 -0.9053 2.8069
C -0.2593 0.5164 -1.7136
H -2.1486 1.5251 -1.9926

c1cc2ccc3c(c2cn1)CNCC3, C12H12N2:

Harmonic vibrations (cm^-1): 88, 103, 164, 212, 228, 295, 338, 402, 413, 438, 441, 497, 516, 542, 555, 631, 665, 713, 738, 781, 811, 826, 860, 872, 890, 931, 942, 980, 988, 998, 1017, 1024, 1070, 1096, 1117, 1162, 1185, 1195, 1218, 1234, 1248, 1254, 1299, 1302, 1330, 1354, 1379, 1407, 1424, 1434, 1460, 1476, 1481, 1493, 1501, 1514, 1542, 1618, 1637, 1670, 2928, 2944, 3035, 3075, 3079, 3096, 3168, 3170, 3179, 3190, 3197, 3545
Zero-point energy: 136.7 kcal/mol
Entropy at 298.15 K (vibrations below 60 cm^-1 counted as 60): 413.2 J/(mol K)
Rotational constants (GHz): 1.527, 0.535, 0.402

26
C12H12N2
H 1.5885 2.0117 -2.3450
H 0.0361 2.1835 2.3882
C 1.5610 -2.0271 -2.9537
H -2.0377 1.4009 3.3370
C 0.4447 -0.7957 -0.7657
C -0.1423 -0.1825 0.3819
C 0.4256 -2.1986 -0.9809
H -1.7538 -1.4282 0.9954
C 1.6408 -0.6627 -2.8653
C 0.5313 1.9707 -0.4903
H 2.1330 -0.0891 -3.6391
H 0.5465 3.0464 -0.3665
C -0.8168 -1.0379 1.4249
C -0.7421 1.8828 1.6832
C -0.1074 1.1880 0.5067
C 1.1091 1.4031 -1.5903
H -0.0539 -2.8448 -0.2561
C -1.7215 0.9664 2.3904
N -1.0382 -0.2912 2.6530
H -1.2429 2.7906 1.3415
N 0.9545 -2.8050 -2.0210
H -0.1877 -1.8963 1.6595
C 1.0741 -0.0036 -1.7525
H -1.5733 -0.8575 3.2959
H -2.6161 0.8312 1.7633
H 1.9885 -2.5551 -3.7948

c1cc2ccc3c(c2nc1O[C@H]1CN1)CCCCCC3, C17H20N2O:

Harmonic vibrations (cm^-1): 36, 48, 56, 84, 101, 137, 148, 163, 217, 258, 260, 278, 311, 335, 368, 382, 419, 431, 438, 468, 487, 498, 524, 544, 582, 607, 647, 690, 712, 719, 753, 778, 795, 812, 815, 828, 846, 853, 868, 891, 897, 910, 941, 959, 968, 975, 989, 1011, 1020, 1045, 1060, 1074, 1085, 1116, 1118, 1137, 1142, 1147, 1155, 1190, 1193, 1220, 1227, 1237, 1250, 1262, 1275, 1284, 1294, 1308, 1314, 1337, 1356, 1371, 1373, 1376, 1394, 1397, 1400, 1408, 1414, 1474, 1482, 1488, 1490, 1495, 1497, 1502, 1512, 1517, 1552, 1622, 1653, 1661, 3012, 3020, 3021, 3031, 3048, 3052, 3058, 3066, 3070, 3076, 3106, 3114, 3139, 3166, 3182, 3185, 3192, 3221, 3236, 3523
Zero-point energy: 214.8 kcal/mol
Entropy at 298.15 K (vibrations below 60 cm^-1 counted as 60): 539.6 J/(mol K)
Rotational constants (GHz): 0.570, 0.242, 0.184

40
C17H20N2O
H -1.3421 2.9493 -2.9211
C -0.2270 -2.7407 0.9874
O -0.1013 -3.2598 2.2373
H 2.2883 -2.9219 2.7223
C 1.0342 -3.0526 4.3495
H -1.7613 2.0120 -0.7151
H -0.7604 1.3389 1.4224
H -0.3024 4.1980 -2.2603
H 0.5884 2.2469 2.0729
N 1.8407 -2.2822 3.3687
C 0.0315 -1.0339 -0.5161
C 0.4072 -2.3827 3.2074
H -1.3898 -3.7465 -2.0151
C -0.8038 -3.6123 0.0276
H -0.3870 0.4693 -4.0527
C -0.5408 -1.8104 -1.5499
C 0.2979 0.8213 -2.0414
H -1.1036 -4.6067 0.3198
C -0.2741 0.0341 -3.0677
N 0.1741 -1.5299 0.7535
H -2.1221 3.7190 -0.7484
H 1.5301 0.3668 1.0524
C 0.1007 1.9516 1.1411
H 0.4663 3.8352 0.1568
C 0.6122 2.2584 -2.3427
C -0.6813 -1.2535 -2.8376
C 1.0885 1.0789 0.3584
C 0.4709 0.2962 -0.7707
C -0.3931 3.2192 0.4416
C -0.6137 3.1579 -2.1337
H 1.8977 1.7053 -0.0198
H -0.1444 -1.4582 3.2895
C -0.9541 -3.1321 -1.2380
H -0.9413 3.8008 1.1848
C -1.3010 3.0008 -0.7790
H 0.9830 -2.6149 5.3346
H -1.1134 -1.8517 -3.6295
H 0.9440 2.3511 -3.3782
H 1.4304 2.6105 -1.7166
H 1.0721 -4.1315 4.3055